Computed conformers of CN(C)c1ccc2c(Cl)c[nH]c2c1 (gas phase, atoms numbered as in the SMILES, hydrogens last, machine-learned potential, ±0.4 kJ/mol)

conformer: shape; relative energy (kJ/mol)
1: C1-N2-C4-C5 -177°; 0.00
2: C1-N2-C4-C5 129°; 3.43